Tautomeric equilibria (calculated, isolated molecules, 298.15 K, ±0.5 kcal/mol)

tautomer A            tautomer B            ΔH (A to B) (kcal/mol)  ΔG (A to B) (kcal/mol)
CSCC(=O)OC(=O)CP(C)C  CSC=C(O)OC(=O)CP(C)C  17.2                    17.3
CSCC(=O)OC(=O)CP(C)C  CSC=C(O)OC(O)=CP(C)C  35.7                    35.5
CSCC(=O)OC(=O)CP(C)C  CSCC(=O)OC(O)=CP(C)C  17.0                    16.5